# Reaction enthalpies from bond strengths (calculated, gas phase, 298.15 K, bond dissociation enthalpies in kcal/mol, ±0.6 kcal/mol)

CCc1ccc(Cc2ccccc2)cn1 + hydrogen, [H][H] → Cc1ccc(Cc2ccccc2)cn1 + methane, C
Broken: C-C in CCc1ccc(Cc2ccccc2)cn1 78.7, H-H in hydrogen, [H][H] 104.1
Formed: C-H in Cc1ccc(Cc2ccccc2)cn1 90.7, C-H in methane, C 104.7
ΔH = 182.8 - 195.4 = -12.6 kcal/mol